Calculated conformers (gas phase, atoms numbered as in the SMILES, hydrogens last, from a machine-learned potential, ±0.4 kJ/mol)

CC(C)c1cc2c(c(OCc3ncn(B(O)O)n3)c1Cl)NCC2:

conformer,shape,relative energy (kJ/mol)
1,C1-C2-C4-C5 -91°; C7-C8-O9-C10 -117°; C8-O9-C10-C11 69°; O9-C10-C11-N12 -165°; C13-N14-B15-O16 161°,0.0
2,C1-C2-C4-C5 27°; C7-C8-O9-C10 77°; C8-O9-C10-C11 72°; O9-C10-C11-N12 88°; C13-N14-B15-O16 3°; hydrogen bond O17-H···N18 2.29 Å,3.4
3,C1-C2-C4-C5 -59°; C7-C8-O9-C10 -77°; C8-O9-C10-C11 -71°; O9-C10-C11-N12 85°; C13-N14-B15-O16 2°; hydrogen bond O17-H···N18 2.30 Å,9.2
4,C1-C2-C4-C5 61°; C7-C8-O9-C10 106°; C8-O9-C10-C11 -56°; O9-C10-C11-N12 -58°; C13-N14-B15-O16 1°; hydrogen bond N21-H···N12 2.24 Å,30.8

O=C(O)c1cccc(/C=C\Oc2ccccc2)c1:

conformer,shape,relative energy (kJ/mol)
1,O1-C2-O3-H19 0°; O1-C2-C4-C5 178°; C7-C8-C9-C10 5°; C9-C10-O11-C12 157°; C10-O11-C12-C13 151°,0.0
2,O1-C2-O3-H19 0°; O1-C2-C4-C5 0°; C7-C8-C9-C10 4°; C9-C10-O11-C12 157°; C10-O11-C12-C13 147°,0.4
3,O1-C2-O3-H19 0°; O1-C2-C4-C5 -2°; C7-C8-C9-C10 -178°; C9-C10-O11-C12 -160°; C10-O11-C12-C13 -152°,0.7
4,O1-C2-O3-H19 0°; O1-C2-C4-C5 -179°; C7-C8-C9-C10 -175°; C9-C10-O11-C12 161°; C10-O11-C12-C13 151°,0.9